Computed enthalpies of homolysis of [SiH3]C1C=C1 (isolated molecules, 298.15 K, from a machine-learned potential, ±0.016 eV)

| bond | radicals formed | enthalpy of homolysis (eV) |
| --- | --- | --- |
| C-H | [SiH3]C1[C]=C1 + [H] (hydrogen atom) | 4.717 |
| C-H | [SiH3][C]1C=C1 + [H] (hydrogen atom) | 3.959 |
| Si-H | [SiH2]C1C=C1 + [H] (hydrogen atom) | 3.956 |
| C-Si | [SiH3] + [CH]1C=C1 | 3.654 |